Calculated geometry (isolated molecules, Å, at the energy minimum)

27
C9H14O4
H -1.107 -1.100 1.644
H -0.924 5.130 -0.671
C -0.224 4.708 -1.390
H -0.488 -1.128 -2.068
H -0.623 -2.879 -2.219
O 1.164 -2.261 -1.537
H -0.470 -2.825 2.631
C -0.062 1.339 -0.038
H 1.114 -3.185 3.511
H 0.974 1.325 0.259
H 0.537 5.439 -1.637
O 1.582 3.379 -0.514
C 0.422 3.497 -0.796
C -0.914 0.333 0.100
C 1.282 -1.779 2.005
C 0.585 -2.638 2.748
O 0.842 -0.967 1.007
H -1.936 0.449 -0.239
H 1.503 -1.663 -0.866
C -0.240 -2.079 -1.588
H -1.987 -2.165 -0.353
H -0.621 -3.094 0.261
O -0.507 2.518 -0.603
H -0.789 4.430 -2.277
C -0.556 -0.988 0.705
C -0.902 -2.157 -0.221
H 2.344 -1.641 2.147

Structure: C=CO[C@@H](/C=C/OC(C)=O)CCO

27
C9H14O4
H -1.704 1.007 2.293
H -1.291 2.027 -0.783
H -2.649 1.013 -1.272
H -3.500 0.915 1.004
C -1.950 1.220 -0.459
C -0.428 -0.484 -1.463
C -1.376 -2.049 0.973
H 0.703 -1.595 0.875
O -1.889 1.862 1.900
H -0.333 0.238 0.542
O -1.957 -1.015 0.314
C 3.069 0.086 -1.072
O 1.741 0.050 -0.752
H -1.072 -0.882 -2.236
C -1.086 -0.005 -0.209
H 4.906 0.660 -0.189
H 1.345 -0.769 -2.624
H 0.195 -3.129 1.779
C 3.855 0.640 0.073
H -3.219 2.603 0.579
C 0.876 -0.441 -1.711
C -2.729 1.651 0.773
H 3.504 1.643 0.304
H -2.133 -2.742 1.313
O 3.506 -0.278 -2.127
H 3.698 0.024 0.956
C -0.081 -2.251 1.218

Structure: C=CO[C@@H](/C=C\OC(C)=O)CCO